Geometry and vibrations, computed (gas phase, Å, at the energy minimum)

NC(=O)[C@]12CCO[C@H]1[C@@H](O)CC2, C8H13NO3:

25
NC(=O)[C@]12CCO[C@H]1[C@@H](O)CC2 C8H13NO3
H -0.3024 -1.7311 1.6300
O 2.2869 -0.0726 -1.4917
H -3.6522 0.4661 1.1625
H 1.9448 -1.3171 0.8043
C -1.7775 0.7297 0.4141
C 0.0222 -0.6910 1.5785
H -2.5505 -0.8045 1.5721
C -0.0154 0.0312 -2.0770
H -0.3330 -0.1620 2.4631
C 0.7058 1.0208 0.0107
C 1.1521 0.7753 -1.4530
C 1.5325 -0.5607 1.4779
H 1.3702 1.7159 -1.9630
C -0.4825 -0.8878 -0.9510
H 0.2895 -0.4997 -2.9765
O 1.7472 0.7459 0.9457
O -2.0084 1.7848 -0.1481
C -0.4408 0.0190 0.3018
H -0.8032 0.7406 -2.3312
H 2.0443 -0.6135 2.4354
H 0.2286 -1.7053 -0.8232
N -2.7250 0.0830 1.1436
H 0.3901 2.0513 0.1500
H -1.4693 -1.3181 -1.1195
H 2.8456 0.1998 -0.7557

Vibrational wavenumbers, cm⁻¹: 46, 94, 125, 147, 189, 215, 283, 299, 334, 343, 395, 463, 484, 543, 557, 592, 626, 656, 709, 777, 818, 858, 883, 915, 931, 947, 967, 995, 1012, 1040, 1065, 1083, 1116, 1136, 1161, 1189, 1218, 1223, 1240, 1261, 1276, 1306, 1326, 1349, 1354, 1365, 1378, 1401, 1402, 1418, 1483, 1494, 1499, 1527, 1626, 1751, 3028, 3043, 3050, 3053, 3069, 3103, 3105, 3120, 3124, 3128, 3611, 3752, 3776
Zero-point energy: 134.2 kcal/mol
Entropy at 298.15 K (vibrations below 60 cm^-1 counted as 60): 427.7 J/(mol K)
Rotational constants (GHz): 1.478, 0.895, 0.719

NC(=O)[C@]12CCO[C@@H]1[C@H](O)CC2, C8H13NO3:

25
NC(=O)[C@]12CCO[C@@H]1[C@H](O)CC2 C8H13NO3
H 0.0183 0.0860 1.8824
C -0.3229 1.9051 0.1772
H 1.8121 2.4309 -0.1243
C -1.1903 -1.8053 0.5066
O 1.6347 0.5660 0.7220
H -0.5108 2.5548 -0.6739
H -2.1968 0.0186 1.2121
H -2.5566 -0.3815 -0.4777
H -0.9598 2.2182 1.0038
H 1.2341 0.1625 -2.9528
C 1.1766 1.9384 0.6070
C 0.3351 -1.6577 0.7643
H 1.9706 -2.0639 -0.1977
O -1.0919 -0.2329 -2.3663
H 1.7629 0.4149 -1.3384
C -0.2306 0.1416 -1.5946
N 1.0245 0.4761 -2.0202
H -1.6870 -2.3315 1.3186
C 0.4339 -0.1529 0.8904
H -1.2994 -2.4004 -0.3982
H 0.6514 -2.1718 1.6737
C -1.7847 -0.3803 0.2844
H 1.2977 2.4275 1.5735
C -0.5519 0.4175 -0.1161
O 1.0306 -2.1800 -0.3556

Vibrational wavenumbers, cm⁻¹: 74, 112, 155, 168, 202, 264, 271, 327, 346, 354, 420, 450, 536, 557, 578, 628, 665, 678, 719, 743, 807, 813, 845, 881, 914, 939, 964, 984, 1011, 1027, 1082, 1093, 1127, 1166, 1195, 1207, 1214, 1218, 1248, 1257, 1280, 1299, 1310, 1322, 1344, 1361, 1376, 1407, 1421, 1434, 1481, 1495, 1500, 1527, 1622, 1759, 2942, 3050, 3057, 3060, 3070, 3079, 3119, 3132, 3137, 3154, 3552, 3682, 3827
Zero-point energy: 134.4 kcal/mol
Entropy at 298.15 K (vibrations below 60 cm^-1 counted as 60): 417.1 J/(mol K)
Rotational constants (GHz): 1.215, 1.047, 0.914